Conformers (calculated, isolated molecules, atoms numbered as in the SMILES, hydrogens last, ±0.1 kcal/mol):

C#Cc1cc2ccc(OC)cc2o1

conformer,shape,relative energy (kcal/mol)
1,C7-C8-O9-C10 -180°,0.00
2,C7-C8-O9-C10 1°,0.87

C#Cc1cc2ccc(SC)cc2o1

conformer,shape,relative energy (kcal/mol)
1,C7-C8-S9-C10 -179°,0.00
2,C7-C8-S9-C10 64°,1.14